# Bond lengths and angles of OC[C@@]12CCCC[C@@H]1CCCC[C@@H]2OC[C@H]1O[C@H]2CCS[C@@H]2CS1 (calculated, isolated molecules, atoms numbered as in the SMILES, hydrogens last)

{"bond": "O1-C2", "length_angstrom": 1.409}
{"bond": "C2-C3", "length_angstrom": 1.546}
{"bond": "C3-C4", "length_angstrom": 1.539}
{"bond": "C4-C5", "length_angstrom": 1.524}
{"bond": "C5-C6", "length_angstrom": 1.539}
{"bond": "C6-C7", "length_angstrom": 1.530}
{"bond": "C7-C8", "length_angstrom": 1.530}
{"bond": "C8-C9", "length_angstrom": 1.539}
{"bond": "C9-C10", "length_angstrom": 1.528}
{"bond": "C10-C11", "length_angstrom": 1.522}
{"bond": "C11-C12", "length_angstrom": 1.525}
{"bond": "C12-C13", "length_angstrom": 1.530}
{"bond": "C13-O14", "length_angstrom": 1.430}
{"bond": "O14-C15", "length_angstrom": 1.405}
{"bond": "C15-C16", "length_angstrom": 1.512}
{"bond": "C16-O17", "length_angstrom": 1.411}
{"bond": "O17-C18", "length_angstrom": 1.414}
{"bond": "C18-C19", "length_angstrom": 1.511}
{"bond": "C19-C20", "length_angstrom": 1.529}
{"bond": "C20-S21", "length_angstrom": 1.840}
{"bond": "S21-C22", "length_angstrom": 1.816}
{"bond": "C22-C23", "length_angstrom": 1.514}
{"bond": "C23-S24", "length_angstrom": 1.816}
{"bond": "C8-C3", "length_angstrom": 1.563}
{"bond": "S24-C16", "length_angstrom": 1.820}
{"bond": "C13-C3", "length_angstrom": 1.540}
{"bond": "C22-C18", "length_angstrom": 1.522}

{"angle": "O1-C2-C3", "value_degrees": 116.8}
{"angle": "C2-C3-C4", "value_degrees": 109.6}
{"angle": "C2-C3-C8", "value_degrees": 105.7}
{"angle": "C2-C3-C13", "value_degrees": 108.6}
{"angle": "C4-C3-C8", "value_degrees": 110.3}
{"angle": "C4-C3-C13", "value_degrees": 110.1}
{"angle": "C8-C3-C13", "value_degrees": 112.5}
{"angle": "C3-C4-C5", "value_degrees": 111.4}
{"angle": "C4-C5-C6", "value_degrees": 111.6}
{"angle": "C5-C6-C7", "value_degrees": 111.5}
{"angle": "C6-C7-C8", "value_degrees": 111.3}
{"angle": "C7-C8-C9", "value_degrees": 112.0}
{"angle": "C7-C8-C3", "value_degrees": 111.7}
{"angle": "C9-C8-C3", "value_degrees": 116.8}